Heats of reaction, calculated (isolated molecules, 298.15 K, ±0.6 to 1.1 kcal/mol):

{"reaction": "COc1cscc1C(C)C + O[N+](=O)[O-] ⇌ COc1c(C(C)C)csc1[N+](=O)[O-] + O", "type": "nitration of the aromatic ring with nitric acid", "delta_h_kcal_per_mol": -22.6, "gibbs_energy_of_reaction_kcal_per_mol": -21.5}
{"reaction": "COOCC(=O)NCC(N)=O + ClCl ⇌ COOC(Cl)C(=O)NCC(N)=O + Cl", "type": "chlorination of a saturated carbon", "delta_h_kcal_per_mol": -26.8, "gibbs_energy_of_reaction_kcal_per_mol": -26.0}
{"reaction": "COC(=O)c1ccc2ccc(N(C)C)cc2n1 + ClCl ⇌ COC(=O)c1ccc2ccc(N(C)CCl)cc2n1 + Cl", "type": "chlorination of a saturated carbon", "delta_h_kcal_per_mol": -32.8, "gibbs_energy_of_reaction_kcal_per_mol": -31.8}
{"reaction": "CN(CCCc1cc(CCO)cc(N)c1O)c1cccs1 + ClCl ⇌ CN(CCCc1cc(CCO)c(Cl)c(N)c1O)c1cccs1 + Cl", "type": "chlorination of the aromatic ring", "delta_h_kcal_per_mol": -31.4, "gibbs_energy_of_reaction_kcal_per_mol": -30.1}
{"reaction": "COC(=O)CNCC(C)(C)C + O ⇌ CC(C)(C)CNCC(=O)O + CO", "type": "hydrolysis of the C(=O)-O bond", "delta_h_kcal_per_mol": 4.8, "gibbs_energy_of_reaction_kcal_per_mol": 3.9}
{"reaction": "O=Cc1cccc(C=O)c1 + O[N+](=O)[O-] ⇌ O=Cc1cc(C=O)cc([N+](=O)[O-])c1 + O", "type": "nitration of the aromatic ring with nitric acid", "delta_h_kcal_per_mol": -27.4, "gibbs_energy_of_reaction_kcal_per_mol": -26.1}
{"reaction": "C=Cc1ccc(CCCc2n[nH]cc2C=NO)cn1 + C ⇌ C=Cc1ccc(CC)cn1 + CCc1n[nH]cc1C=NO", "type": "exchange of groups with methane", "delta_h_kcal_per_mol": 4.2, "gibbs_energy_of_reaction_kcal_per_mol": 0.1}
{"reaction": "C=Cc1cscc1N + Cl ⇌ Nc1cscc1CCCl", "type": "addition of hydrogen chloride to the C=C bond", "delta_h_kcal_per_mol": -13.6, "gibbs_energy_of_reaction_kcal_per_mol": -3.0}